Tautomeric equilibria (calculated, isolated molecules, 298.15 K, ±1.7 kJ/mol)

| tautomer A | tautomer B | ΔH (A to B) (kJ/mol) | ΔG (A to B) (kJ/mol) |
| --- | --- | --- | --- |
| O=C(O)CNC(OC(F)(F)F)C(=O)O | OC(O)=CNC(OC(F)(F)F)=C(O)O | 207 | 206 |
| O=C(O)CNC(OC(F)(F)F)C(=O)O | O=C(O)C(NC=C(O)O)OC(F)(F)F | 89 | 90 |
| O=C(O)CNC(OC(F)(F)F)C(=O)O | O=C(O)CNC(OC(F)(F)F)=C(O)O | 106 | 107 |
| O=CC(Nc1ccc(F)cc1)C(=O)O | O=CC(Nc1ccc(F)cc1)=C(O)O | 19 | 22 |
| O=CC(Nc1ccc(F)cc1)C(=O)O | O=C(O)C(CO)=Nc1ccc(F)cc1 | 21 | 20 |
| O=CC(Nc1ccc(F)cc1)C(=O)O | O=C(O)C(=CO)Nc1ccc(F)cc1 | -1 | -1 |
| O=CC(Nc1ccc(F)cc1)C(=O)O | O=CC(=Nc1ccc(F)cc1)C(O)O | 95 | 93 |
| CC(=O)CC1C=COC1 | C=C(O)CC1C=COC1 | 51 | 55 |
| CC(=O)CC1C=COC1 | CC(O)=CC1C=COC1 | 41 | 48 |
| CC(=O)NC1C=COC1 | CC(O)=NC1C=COC1 | 60 | 61 |
| CC(=O)NC1C=COC1 | C=C(O)NC1C=COC1 | 103 | 107 |
| CC(=O)OC1C=COC1 | C=C(O)OC1C=COC1 | 109 | 112 |
| O=C(O)C1C=COC1 | OC(O)=C1C=COC1 | 92 | 88 |
| O=C(O)CC1C=COC1 | OC(O)=CC1C=COC1 | 101 | 105 |
| O=CC1C=COC1 | OC=C1C=COC1 | 16 | 16 |
| O=[N+]([O-])C1C=COC1 | [O-][N+](O)=C1C=COC1 | 29 | 28 |
| CC(=O)NC1CCOCC1 | C=C(O)NC1CCOCC1 | 104 | 108 |
| CC(=O)NC1CCOCC1 | CC(O)=NC1CCOCC1 | 54 | 56 |
| O=C(O)C1CCOCC1 | OC(O)=C1CCOCC1 | 107 | 104 |
| CC(=O)C1=NCCO1 | C=C(O)C1=NCCO1 | 20 | 25 |